## Calculated conformers (gas phase, atoms numbered as in the SMILES, hydrogens last, ±0.1 kcal/mol)

### Cc1ccc(-c2ccc(S)o2)cc1

| conformer | shape | relative energy (kcal/mol) |
| --- | --- | --- |
| 1 | C4-C5-C6-C7 176°; C8-C9-S10-H21 -108° | 0.00 |
| 2 | C4-C5-C6-C7 -1°; C8-C9-S10-H21 0° | 2.02 |

### NC(=O)[C@]12NCC[C@H]1[C@H]1C[C@@H](COC(F)(F)F)CO[C@@]1(F)C[C@@H]2F

| conformer | shape | relative energy (kcal/mol) |
| --- | --- | --- |
| 1 | H25-N1-C2-O3 -158°; N1-C2-C4-N5 164°; C10-C11-C12-O13 -172°; C11-C12-O13-C14 -175°; C12-O13-C14-F15 -179° | 0.00 |
| 2 | H25-N1-C2-O3 173°; N1-C2-C4-N5 -15°; C10-C11-C12-O13 61°; C11-C12-O13-C14 164°; C12-O13-C14-F15 176° | 1.22 |
| 3 | H25-N1-C2-O3 -12°; N1-C2-C4-N5 165°; C10-C11-C12-O13 66°; C11-C12-O13-C14 177°; C12-O13-C14-F15 -61° | 1.72 |
| 4 | H25-N1-C2-O3 165°; N1-C2-C4-N5 -28°; C10-C11-C12-O13 -178°; C11-C12-O13-C14 105°; C12-O13-C14-F15 -55° | 2.27 |
| 5 | H25-N1-C2-O3 -157°; N1-C2-C4-N5 176°; C10-C11-C12-O13 70°; C11-C12-O13-C14 -87°; C12-O13-C14-F15 -140° | 2.33 |

### NC(=O)[C@]12NCC[C@H]1[C@@H]1C[C@H](COC(F)(F)F)CO[C@]1(F)C[C@@H]2F

| conformer | shape | relative energy (kcal/mol) |
| --- | --- | --- |
| 1 | H25-N1-C2-O3 -6°; N1-C2-C4-N5 -32°; C10-C11-C12-O13 173°; C11-C12-O13-C14 180°; C12-O13-C14-F15 -179° | 0.00 |
| 2 | H25-N1-C2-O3 6°; N1-C2-C4-N5 -25°; C10-C11-C12-O13 173°; C11-C12-O13-C14 180°; C12-O13-C14-F15 -179° | 0.10 |
| 3 | H25-N1-C2-O3 -163°; N1-C2-C4-N5 -32°; C10-C11-C12-O13 177°; C11-C12-O13-C14 -101°; C12-O13-C14-F15 -64° | 0.61 |
| 4 | H25-N1-C2-O3 10°; N1-C2-C4-N5 -49°; C10-C11-C12-O13 -180°; C11-C12-O13-C14 -65°; C12-O13-C14-F15 -41° | 0.91 |
| 5 | H25-N1-C2-O3 157°; N1-C2-C4-N5 -61°; C10-C11-C12-O13 -178°; C11-C12-O13-C14 175°; C12-O13-C14-F15 178° | 1.04 |

### C/N=C(/CC(=O)OC)SC

| conformer | shape | relative energy (kcal/mol) |
| --- | --- | --- |
| 1 | N2-C3-C4-C5 110°; C3-C4-C5-O6 -16°; C4-C5-O7-C8 178°; N2-C3-S9-C10 -61° | 0.00 |
| 2 | N2-C3-C4-C5 -117°; C3-C4-C5-O6 -149°; C4-C5-O7-C8 178°; N2-C3-S9-C10 56° | 1.04 |
| 3 | N2-C3-C4-C5 -121°; C3-C4-C5-O6 13°; C4-C5-O7-C8 -178°; N2-C3-S9-C10 -62° | 1.49 |
| 4 | N2-C3-C4-C5 -129°; C3-C4-C5-O6 -151°; C4-C5-O7-C8 180°; N2-C3-S9-C10 -63° | 1.77 |

### CC#CC#CCc1ccc(Cl)cc1

| conformer | shape | relative energy (kcal/mol) |
| --- | --- | --- |
| 1 | C5-C6-C7-C8 -90° | 0.00 |
| 2 | C5-C6-C7-C8 -90° | 0.00 |

### CCc1cnnc(S(=O)(=O)c2ccc(OC)nn2)c1

| conformer | shape | relative energy (kcal/mol) |
| --- | --- | --- |
| 1 | C1-C2-C3-C4 96°; N6-C7-S8-O9 57°; C7-S8-C11-C12 119°; C13-C14-O15-C16 -180° | 0.00 |
| 2 | C1-C2-C3-C4 -88°; N6-C7-S8-O9 173°; C7-S8-C11-C12 -118°; C13-C14-O15-C16 180° | 0.01 |
| 3 | C1-C2-C3-C4 89°; N6-C7-S8-O9 170°; C7-S8-C11-C12 -120°; C13-C14-O15-C16 179° | 0.03 |
| 4 | C1-C2-C3-C4 100°; N6-C7-S8-O9 -55°; C7-S8-C11-C12 -117°; C13-C14-O15-C16 180° | 0.06 |